Reaction enthalpies from bond strengths (calculated, isolated molecules, 298.15 K, bond dissociation enthalpies in kcal/mol, ±0.5 kcal/mol)

C=CC=COCc1ccc(C(F)(F)F)cc1 + hydrogen ([H][H]) → C=CC=CO + Cc1ccc(C(F)(F)F)cc1; broken O-C in C=CC=COCc1ccc(C(F)(F)F)cc1 42.8, H-H in hydrogen ([H][H]) 104.1; formed O-H in C=CC=CO 75.7, C-H in Cc1ccc(C(F)(F)F)cc1 89.8; ΔH 146.9 - 165.5 = -18.6 kcal/mol

C=CCC=COC + chloromethane (CCl) → C=C(C)CC=COC + hydrogen chloride (Cl); broken C-H in C=CCC=COC 108.0, C-Cl in chloromethane (CCl) 83.6; formed C-C in C=C(C)CC=COC 99.7, H-Cl in hydrogen chloride (Cl) 103.0; ΔH 191.6 - 202.7 = -11.1 kcal/mol

C=CCC=COCB(O)O + chloromethane (CCl) → 1-butene (C=CCC) + OB(O)COC=CCl; broken C-C in C=CCC=COCB(O)O 88.4, C-Cl in chloromethane (CCl) 83.6; formed C-C in 1-butene (C=CCC) 75.0, C-Cl in OB(O)COC=CCl 95.3; ΔH 172.0 - 170.3 = 1.7 kcal/mol